One bond to hydrogen stretched or pressed, computed positions (Å) and forces (eV/Å, ±0.009). Atoms in the order of the SMILES, hydrogens last

molecule	bond	relaxed length (Å)	length (Å)	force on H, away from its neighbour (eV/Å)	energy above the relaxed shape (eV)
C[S@@](=O)/C=C/C=N\CN	N9–H18	1.02	0.89	7.95	0.42

# C[S@@](=O)/C=C/C=N\CN

C1: at (2.19, -0.09, 3.01); force (0.02, -0.01, 0.00)
S2: at (2.61, -0.17, 1.26); force (-0.01, 0.00, 0.00)
O3: at (2.32, -1.55, 0.81); force (0.00, 0.01, 0.01)
C4: at (1.26, 0.85, 0.71); force (0.02, 0.02, 0.00)
C5: at (0.35, 0.35, -0.12); force (-0.01, -0.02, -0.01)
C6: at (-0.74, 1.17, -0.65); force (-0.03, 0.01, -0.03)
N7: at (-1.69, 0.79, -1.42); force (0.01, 0.00, 0.00)
C8: at (-1.72, -0.60, -1.87); force (-0.03, -0.14, 0.12)
N9: at (-2.83, -0.88, -2.76); force (-0.47, -4.40, 6.30)
H10: at (2.23, 0.95, 3.34); force (0.00, 0.00, 0.00)
H11: at (1.19, -0.51, 3.14); force (-0.01, 0.00, 0.00)
H12: at (2.93, -0.68, 3.53); force (-0.01, 0.01, -0.01)
H13: at (1.28, 1.89, 1.03); force (0.00, -0.01, 0.00)
H14: at (0.44, -0.70, -0.40); force (0.00, 0.00, 0.00)
H15: at (-0.74, 2.21, -0.33); force (0.00, 0.00, 0.00)
H16: at (-0.80, -0.84, -2.40); force (0.00, 0.00, -0.01)
H17: at (-1.81, -1.26, -1.01); force (0.04, 0.03, -0.02)
H18: at (-2.78, -0.34, -3.47); force (0.47, 4.65, -6.44)
H19: at (-3.70, -0.66, -2.30); force (0.01, -0.13, 0.09)